Conformers (calculated, isolated molecules, atoms numbered as in the SMILES, hydrogens last, from a machine-learned potential, ±0.1 kcal/mol):

**CC(C)COC(=O)CC(C)C**

| conformer | shape | relative energy (kcal/mol) |
| --- | --- | --- |
| 1 | C1-C2-C4-O5 178°; C2-C4-O5-C6 -83°; C4-O5-C6-O7 -1°; O5-C6-C8-C9 -122°; C6-C8-C9-C10 -174° | 0.00 |
| 2 | C1-C2-C4-O5 180°; C2-C4-O5-C6 -83°; C4-O5-C6-O7 -3°; O5-C6-C8-C9 -65°; C6-C8-C9-C10 -58° | 0.04 |
| 3 | C1-C2-C4-O5 59°; C2-C4-O5-C6 83°; C4-O5-C6-O7 2°; O5-C6-C8-C9 -161°; C6-C8-C9-C10 -170° | 0.16 |
| 4 | C1-C2-C4-O5 176°; C2-C4-O5-C6 178°; C4-O5-C6-O7 -1°; O5-C6-C8-C9 162°; C6-C8-C9-C10 169° | 0.19 |
| 5 | C1-C2-C4-O5 63°; C2-C4-O5-C6 -173°; C4-O5-C6-O7 -1°; O5-C6-C8-C9 -116°; C6-C8-C9-C10 -174° | 0.30 |

**O/C(=C/c1cnnnc1)[C@]12CCC[C@H]1CC2**

| conformer | shape | relative energy (kcal/mol) |
| --- | --- | --- |
| 1 | H17-O1-C2-C3 7°; C2-C3-C4-C5 -149°; O1-C2-C10-C11 77° | 0.00 |
| 2 | H17-O1-C2-C3 -7°; C2-C3-C4-C5 -43°; O1-C2-C10-C11 -79° | 1.56 |
| 3 | H17-O1-C2-C3 168°; C2-C3-C4-C5 140°; O1-C2-C10-C11 -78° | 1.97 |
| 4 | H17-O1-C2-C3 7°; C2-C3-C4-C5 52°; O1-C2-C10-C11 -37° | 3.45 |
| 5 | H17-O1-C2-C3 170°; C2-C3-C4-C5 148°; O1-C2-C10-C11 133° | 3.50 |

**O/C(=C\c1cnnnc1)[C@]12CCC[C@@H]1CC2**

| conformer | shape | relative energy (kcal/mol) |
| --- | --- | --- |
| 1 | H17-O1-C2-C3 -180°; C2-C3-C4-C5 180°; O1-C2-C10-C11 -68° | 0.00 |
| 2 | H17-O1-C2-C3 175°; C2-C3-C4-C5 179°; O1-C2-C10-C11 126° | 2.06 |
| 3 | H17-O1-C2-C3 10°; C2-C3-C4-C5 -147°; O1-C2-C10-C11 -68° | 2.10 |